Isomers (computed, gas phase, 298.15 K)

C14H21NO2 (±3 kJ/mol):

| isomer | ΔH relative to the lowest isomer listed (kJ/mol) |
| --- | --- |
| CC(C)C[C@@H](C)OC(=O)Cc1ccc(N)cc1 | 0.0 |
| C#C[C@@H]1CNCC[C@@H]2[C@H]1CCC[C@@H]2C(=O)OC | 232.7 |
| CC(=O)c1cccc(CCNO)c1C(C)(C)C | 271.0 |

C14H20OSi (±1.1 kJ/mol):

| isomer | ΔH relative to the lowest isomer listed (kJ/mol) |
| --- | --- |
| Cc1ccc(CC(=O)/C=C/[Si](C)(C)C)cc1 | 0.0 |
| Cc1ccc(CC(=O)/C=C\[Si](C)(C)C)cc1 | 3.3 |

C14H15NO3 (±1.2 kJ/mol):

| isomer | ΔH relative to the lowest isomer listed (kJ/mol) |
| --- | --- |
| O=C(/C=C/c1ccc([N+](=O)[O-])cc1)CC1CCC1 | 0.0 |
| O=C(/C=C\c1ccc([N+](=O)[O-])cc1)CC1CCC1 | 19.2 |

C8H16O3 (±2 kJ/mol):

| isomer | ΔH relative to the lowest isomer listed (kJ/mol) |
| --- | --- |
| CC(=O)C[C@@H](O)[C@H](O)C(C)C | 0.0 |
| CC[C@@H](O)[C@H](O)CCC(C)=O | 3.4 |
| CC[C@@](O)(CCC(C)=O)OC | 16.0 |
| CCC[C@@](O)(CC(C)=O)OC | 17.6 |
| CO[C@@](O)(CC(C)C)C(C)=O | 28.2 |
| CC(C)(C)C[C@@H](O)[C@@H](O)C=O | 33.4 |
| CO[C@@H](O)C(=O)CC(C)(C)C | 38.4 |
| C=CCC[C@@H](O)[C@@H](O)CCO | 91.6 |
| C=CC[C@@H](O)[C@@H](O)CCCO | 94.3 |
| OC[C@@H](O)[C@H](O)CC1CCC1 | 110.4 |
| OCC[C@@H](O)[C@H](O)C1CCC1 | 111.1 |
| CO[C@@](O)(CO)CC1CCC1 | 127.2 |